Bonds broken and formed (computed, isolated molecules, 298.15 K, bond dissociation enthalpies in kJ/mol, ±2 kJ/mol)

O=Cc1cnncn1 + Cl -> Clc1cnncn1 + C=O
Broken: C-C in O=Cc1cnncn1 372, Cl-H in Cl 431
Formed: C-Cl in Clc1cnncn1 377, C-H in C=O 368
ΔH = 803 - 745 = 58 kJ/mol